**Calculated proton affinities (isolated molecules, 298.15 K, ±2 kJ/mol)**

CC(C)(C)c1cccc(C=CCN)c1

ion formed: atom; proton affinity (kJ/mol)
- CC(C)(C)c1cccc(C=CC[NH3+])c1: N; 941

CC(=O)NC1CCC(S(C)(=O)=O)CC1

- CC(=O)NC1CCC(S(C)(=O)=[OH+])CC1: O; 832

CC(=O)ON1CCN(S)CC1

- CC(=O)O[NH+]1CCN(S)CC1: N; 930
- CC(=O)ON1CC[NH+](S)CC1: N; 895
- CC(=[OH+])ON1CCN(S)CC1: O; 873
- CC(=O)ON1CCN([SH2+])CC1: S; 774